Proton affinities (computed, gas phase, 298.15 K, ±0.5 kcal/mol)

**COCC1C=COC=C1**

ion formed,atom,proton affinity (kcal/mol)
C[OH+]CC1C=COC=C1,O,200.1

**CS(=O)(=O)C1C=COC=C1**

ion formed,atom,proton affinity (kcal/mol)
CS(=O)(=[OH+])C1C=COC=C1,O,196.5

**CS(=O)C1C=COC=C1**

ion formed,atom,proton affinity (kcal/mol)
CS(=[OH+])C1C=COC=C1,O,216.6

**CSC1C=COC=C1**

ion formed,atom,proton affinity (kcal/mol)
C[SH+]C1C=COC=C1,S,204.9
CSC1C=C[OH+]C=C1,O,175.4

**Cc1ccc(C2C=COC=C2)cc1**

ion formed,atom,proton affinity (kcal/mol)
Cc1ccc(C2C=C[OH+]C=C2)cc1,O,181.3

**ClC1C=COC=C1**

ion formed,atom,proton affinity (kcal/mol)
ClC1C=C[OH+]C=C1,O,168.7

**ClCC1C=COC=C1**

ion formed,atom,proton affinity (kcal/mol)
ClCC1C=C[OH+]C=C1,O,180.5

**Clc1ccc(C2C=COC=C2)cc1**

ion formed,atom,proton affinity (kcal/mol)
Clc1ccc(C2C=C[OH+]C=C2)cc1,O,177.7